Computed reaction thermochemistry (isolated molecules, 298.15 K, ±0.03 eV)

| reaction | type | ΔH (eV) | Gibbs energy of reaction (eV) | log10 K |
| --- | --- | --- | --- | --- |
| C=COCC=CC(=O)O + [H][H] = CCOCC=CC(=O)O | hydrogenation of the C=C bond | -1.186 | -0.835 | 14.1 |
| C=COCC=CC(=O)O = C=CCOC=C + O=C=O | loss of carbon dioxide | -0.167 | -0.620 | 10.5 |
| C=COCC=CC(=O)OC + Cl = C=COCCC(Cl)C(=O)OC | addition of hydrogen chloride to the C=C bond | -0.451 | 0.022 | -0.4 |
| C=COCC=CC(=O)OC + O = C=COCC=CC(=O)O + CO | hydrolysis of the C(=O)-O bond | 0.218 | 0.166 | -2.8 |
| C=COCC=CC(C)(C)C + C=CC=C = C=COCC1CC=CCC1C(C)(C)C | Diels-Alder reaction with 1,3-butadiene | -1.494 | -0.804 | 13.6 |
| C=COCC=CC(C)(C)C + Cl = CC(Cl)OCC=CC(C)(C)C | addition of hydrogen chloride to the C=C bond | -0.796 | -0.314 | 5.3 |
| C=COCC=CC(C)=O + Br = C=COCC(Br)CC(C)=O | addition of hydrogen bromide to the C=C bond | -0.663 | -0.196 | 3.3 |
| C=COCC=CC(C)=O + O = C=COCC=CC(C)(O)O | hydration of the carbonyl group | -0.134 | 0.386 | -6.5 |
| C=COCC=CC(N)=O + Br = CC(Br)OCC=CC(N)=O | addition of hydrogen bromide to the C=C bond | -0.822 | -0.323 | 5.5 |
| C=COCC=CC(N)=O + Cl = CC(Cl)OCC=CC(N)=O | addition of hydrogen chloride to the C=C bond | -0.755 | -0.265 | 4.5 |
| C=COCC=CC1CC1 + [H][H] = C=COCC=CC(C)C | opening of the three-membered ring with hydrogen | -1.639 | -1.297 | 21.9 |
| C=COCC=CC1CC1 + [H][H] = CCOCC=CC1CC1 | hydrogenation of the C=C bond | -1.158 | -0.797 | 13.5 |